Isomers (calculated, gas phase, 298.15 K)

C11H15F3N2 (±0.3 kcal/mol):

| isomer | enthalpy above the lowest of these (kcal/mol) |
| --- | --- |
| N#C[C@H]1CC[C@H]2C[C@H](C(F)(F)F)CC[C@H]2N1 | 4.6 |
| N#C[C@H]1CC[C@H]2C[C@@H](C(F)(F)F)CC[C@H]2N1 | 2.9 |
| N#C[C@H]1CC[C@@H]2C[C@H](C(F)(F)F)CC[C@H]2N1 | 1.3 |
| N#C[C@H]1CC[C@H]2C[C@@H](C(F)(F)F)CC[C@@H]2N1 | 0.0 |

C8H11NO3 (±0.2 kcal/mol):

| isomer | enthalpy above the lowest of these (kcal/mol) |
| --- | --- |
| CC(=O)O[C@H]1NC(=O)[C@H]1C1CC1 | 0.9 |
| CC(=O)O[C@H]1NC(=O)[C@@H]1C1CC1 | 0.0 |

C9H11NO3 (±0.6 kcal/mol):

| isomer | enthalpy above the lowest of these (kcal/mol) |
| --- | --- |
| C#CC/C=C/C(=O)OCNC(C)=O | 28.3 |
| C#CCCOC(=O)/C=C\NC(C)=O | 22.2 |
| CC(=O)C[C@H](O)/C=C/C(=O)CC#N | 15.7 |
| CC(=O)C/C=C\C(=O)OCCC#N | 7.5 |
| O=CC[C@H](O)[C@H](O)c1ccncc1 | 4.9 |
| Nc1ccc([C@H](O)[C@H](O)C=O)cc1 | 0.0 |

C17H29N3S2 (±0.3 kcal/mol):

| isomer | enthalpy above the lowest of these (kcal/mol) |
| --- | --- |
| C(=N/[C@H]1N[C@@H]2CNCCC[C@@H]2CS1)/[C@H]1CC[C@H]2CCS[C@H]2C1 | 11.6 |
| C(=N/[C@H]1N[C@H]2CNCCC[C@@H]2CS1)/[C@@H]1CC[C@@H]2CCS[C@@H]2C1 | 6.8 |
| C(=N/[C@H]1N[C@H]2CNCCC[C@@H]2CS1)/[C@H]1CC[C@H]2CCS[C@@H]2C1 | 5.7 |
| C(=N/[C@H]1N[C@H]2CNCCC[C@H]2CS1)/[C@@H]1CC[C@H]2CCS[C@@H]2C1 | 0.0 |